Heats of reaction, computed (isolated molecules, 298.15 K, machine-learned potential, ±3 kJ/mol)

| reaction | ΔH (kJ/mol) |
| --- | --- |
| C#Cc1nccc(N)n1 + [H][H] = C=Cc1nccc(N)n1 | -194 |
| CC(C)C=CC[N+](=O)[O-] + O = CC(C)C(O)CC[N+](=O)[O-] | -48 |
| Oc1nccs1 + O[N+](=O)[O-] = O=[N+]([O-])c1cnc(O)s1 + O | -105 |